Calculated effects of one substituent (gas phase, 298.15 K, machine-learned potential, ±2 kJ/mol)

Deprotonation enthalpy:

| substituent | molecule | product | deprotonation enthalpy (kJ/mol) |
| --- | --- | --- | --- |
| formyl | CN(CC=O)C(=O)CBr | CN([CH-]C=O)C(=O)CBr | 1434.6 |
| methylsulfonyl | CN(CS(C)(=O)=O)C(=O)CBr | CN([CH-]S(C)(=O)=O)C(=O)CBr | 1472.5 |
| acetyl | CC(=O)CN(C)C(=O)CBr | CC(=O)[CH-]N(C)C(=O)CBr | 1446.2 |
| nitro | CN(C[N+](=O)[O-])C(=O)CBr | CN([CH-][N+](=O)[O-])C(=O)CBr | 1423.0 |
| cyano | CN(CC#N)C(=O)CBr | CN([CH-]C#N)C(=O)CBr | 1469.1 |
| carbamoyl | CN(CC(N)=O)C(=O)CBr | CN([CH-]C(N)=O)C(=O)CBr | 1491.9 |
| carboxy | CN(CC(=O)O)C(=O)CBr | CN([CH-]C(=O)O)C(=O)CBr | 1455.2 |
| methoxycarbonyl | COC(=O)CN(C)C(=O)CBr | COC(=O)[CH-]N(C)C(=O)CBr | 1473.7 |

Proton affinity:

| substituent | molecule | product | proton affinity (kJ/mol) |
| --- | --- | --- | --- |
| trifluoromethyl | COC(=O)CS(=O)(=O)NCC(F)(F)F | COC(=O)CS(=O)(=[OH+])NCC(F)(F)F | 803.6 |
| nitro | COC(=O)CS(=O)(=O)NC[N+](=O)[O-] | COC(=O)CS(=O)(=[OH+])NC[N+](=O)[O-] | 807.1 |
| isopropyl | COC(=O)CS(=O)(=O)NCC(C)C | COC(=O)CS(=O)(=[OH+])NCC(C)C | 845.6 |
| ethyl | CCCNS(=O)(=O)CC(=O)OC | CCCNS(=O)(=[OH+])CC(=O)OC | 843.6 |
| acetyl | COC(=O)CS(=O)(=O)NCC(C)=O | COC(=O)CS(=O)(=[OH+])NCC(C)=O | 853.3 |
| cyano | COC(=O)CS(=O)(=O)NCC#N | COC(=O)CS(=O)(=[OH+])NCC#N | 789.2 |
| fluoro | COC(=O)CS(=O)(=O)NCF | COC(=O)CS(=O)(=[OH+])NCF | 794.2 |
| H | CNS(=O)(=O)CC(=O)OC | CNS(=O)(=[OH+])CC(=O)OC | 834.6 |
| tert-butyl | COC(=O)CS(=O)(=O)NCC(C)(C)C | COC(=O)CS(=O)(=[OH+])NCC(C)(C)C | 847.3 |
| vinyl | C=CCNS(=O)(=O)CC(=O)OC | C=CCNS(=O)(=[OH+])CC(=O)OC | 844.8 |
| phenyl | COC(=O)CS(=O)(=O)NCc1ccccc1 | COC(=O)CS(=O)(=[OH+])NCc1ccccc1 | 838.9 |
| hydroxy | COC(=O)CS(=O)(=O)NCO | COC(=O)CS(=O)(=[OH+])NCO | 818.8 |
| methylthio | COC(=O)CS(=O)(=O)NCSC | COC(=O)CS(=O)(=[OH+])NCSC | 837.5 |
| cyclopropyl | COC(=O)CS(=O)(=O)NCC1CC1 | COC(=O)CS(=O)(=[OH+])NCC1CC1 | 848.4 |
| bromo | COC(=O)CS(=O)(=O)NCBr | COC(=O)CS(=O)(=[OH+])NCBr | 803.5 |
| methyl | CCNS(=O)(=O)CC(=O)OC | CCNS(=O)(=[OH+])CC(=O)OC | 840.8 |
| formyl | COC(=O)CS(=O)(=O)NCC=O | COC(=O)CS(=O)(=[OH+])NCC=O | 835.0 |
| chloro | COC(=O)CS(=O)(=O)NCCl | COC(=O)CS(=O)(=[OH+])NCCl | 796.7 |
| hydroxymethyl | COC(=O)CS(=O)(=O)NCCO | COC(=O)CS(=O)(=[OH+])NCCO | 863.0 |
| methylsulfonyl | COC(=O)CS(=O)(=O)NCS(C)(=O)=O | COC(=O)CS(=O)(=[OH+])NCS(C)(=O)=O | 842.8 |
| methoxycarbonyl | COC(=O)CNS(=O)(=O)CC(=O)OC | COC(=O)CNS(=O)(=[OH+])CC(=O)OC | 852.4 |
| carboxy | COC(=O)CS(=O)(=O)NCC(=O)O | COC(=O)CS(=O)(=[OH+])NCC(=O)O | 829.3 |
| ethynyl | C#CCNS(=O)(=O)CC(=O)OC | C#CCNS(=O)(=[OH+])CC(=O)OC | 833.1 |
| benzyl | COC(=O)CS(=O)(=O)NCCc1ccccc1 | COC(=O)CS(=O)(=[OH+])NCCc1ccccc1 | 855.1 |

| substituent | molecule | product | proton affinity (kJ/mol) |
| --- | --- | --- | --- |
| methoxycarbonyl | COC(=O)CNC(=O)CC=O | COC(=O)CNC(=[OH+])CC=O | 912.6 |
| nitro | O=CCC(=O)NC[N+](=O)[O-] | O=CCC(=[OH+])NC[N+](=O)[O-] | 842.2 |
| methoxy | COCNC(=O)CC=O | COCNC(=[OH+])CC=O | 888.8 |
| cyano | N#CCNC(=O)CC=O | N#CCNC(=[OH+])CC=O | 849.8 |
| mercapto | O=CCC(=O)NCS | O=CCC(=[OH+])NCS | 879.6 |
| H | CNC(=O)CC=O | CNC(=[OH+])CC=O | 895.3 |
| chloro | O=CCC(=O)NCCl | O=CCC(=[OH+])NCCl | 864.1 |
| trifluoromethyl | O=CCC(=O)NCC(F)(F)F | O=CCC(=[OH+])NCC(F)(F)F | 862.8 |
| silyl | O=CCC(=O)NC[SiH3] | O=CCC(=[OH+])NC[SiH3] | 899.9 |
| acetamido | CC(=O)NCNC(=O)CC=O | CC(=O)NCNC(=[OH+])CC=O | 906.0 |
| carbamoyl | NC(=O)CNC(=O)CC=O | NC(=O)CNC(=[OH+])CC=O | 922.3 |
| acetoxy | CC(=O)OCNC(=O)CC=O | CC(=O)OCNC(=[OH+])CC=O | 912.3 |
| phenyl | O=CCC(=O)NCc1ccccc1 | O=CCC(=[OH+])NCc1ccccc1 | 908.2 |
| vinyl | C=CCNC(=O)CC=O | C=CCNC(=[OH+])CC=O | 900.9 |
| methylsulfonyl | CS(=O)(=O)CNC(=O)CC=O | CS(=O)(=O)CNC(=[OH+])CC=O | 869.5 |
| acetyl | CC(=O)CNC(=O)CC=O | CC(=O)CNC(=[OH+])CC=O | 909.1 |
| amino | NCNC(=O)CC=O | NCNC(=[OH+])CC=O | 901.6 |
| cyclopropyl | O=CCC(=O)NCC1CC1 | O=CCC(=[OH+])NCC1CC1 | 909.8 |
| ethyl | CCCNC(=O)CC=O | CCCNC(=[OH+])CC=O | 904.7 |
| carboxy | O=CCC(=O)NCC(=O)O | O=CCC(=[OH+])NCC(=O)O | 897.0 |
| methyl | CCNC(=O)CC=O | CCNC(=[OH+])CC=O | 901.6 |
| methylthio | CSCNC(=O)CC=O | CSCNC(=[OH+])CC=O | 890.6 |
| hydroxymethyl | O=CCC(=O)NCCO | O=CCC(=[OH+])NCCO | 908.8 |
| bromo | O=CCC(=O)NCBr | O=CCC(=[OH+])NCBr | 865.0 |
| ethynyl | C#CCNC(=O)CC=O | C#CCNC(=[OH+])CC=O | 889.0 |
| fluoro | O=CCC(=O)NCF | O=CCC(=[OH+])NCF | 860.1 |
| formyl | O=CCNC(=O)CC=O | O=CCNC(=[OH+])CC=O | 894.3 |
| tert-butyl | CC(C)(C)CNC(=O)CC=O | CC(C)(C)CNC(=[OH+])CC=O | 908.8 |
| benzyl | O=CCC(=O)NCCc1ccccc1 | O=CCC(=[OH+])NCCc1ccccc1 | 923.5 |
| isopropyl | CC(C)CNC(=O)CC=O | CC(C)CNC(=[OH+])CC=O | 906.5 |
| hydroxy | O=CCC(=O)NCO | O=CCC(=[OH+])NCO | 873.4 |